## Electron affinities of radicals (calculated, gas phase, 298.15 K, machine-learned potential, ±0.02 eV)

radical: anion; electron affinity (eV)
- CC1=CCC[C]1C#N: CC1=CCC[C-]1C#N; 1.285